Calculated enthalpies of isomers (isolated molecules, 298.15 K)

**C7H10O4S (±0.2 kcal/mol)**

isomer: relative enthalpy (kcal/mol)
C=C[C@H](O/C=C\[S@](C)=O)C(=O)O: 0.0
C=C[C@H](O/C=C\[S@@](C)=O)C(=O)O: 0.2
C=C[C@H](O/C=C/[S@@](C)=O)C(=O)O: 0.8
C=C[C@H](O/C=C/[S@](C)=O)C(=O)O: 1.0

**C6H9NO3 (±0.5 kcal/mol)**

C=CCNC(=O)OCC=O: 0.0
C#CCNC(=O)OCCO: 22.2
C#CCNC(=O)OCOC: 29.4
C#CCOC(=O)NCOC: 30.6

**C9H10N2O3 (±0.2 kcal/mol)**

COC/N=C/c1ccc([N+](=O)[O-])cc1: 0.0
COC/N=C\c1ccc([N+](=O)[O-])cc1: 6.7

**C4H5F2NO4 (±0.5 kcal/mol)**

COC(=O)N(C(=O)O)C(F)F: 0.0
CC(=O)ON(C(=O)O)C(F)F: 37.4
O=C(O)[C@H](C[N+](=O)[O-])C(F)F: 72.8
O=C(CC(F)F)OC[N+](=O)[O-]: 81.8
O=C(C[N+](=O)[O-])OCC(F)F: 87.0
O=C(CC(F)F)[C@H](O)[N+](=O)[O-]: 90.9
O=C(C[N+](=O)[O-])[C@H](O)C(F)F: 94.9